## Conformers of CO[C@@](O)(Br)CC(F)F, computed (gas phase, atoms numbered as in the SMILES, hydrogens last, machine-learned potential, ±0.004 eV)

conformer: shape | energy above the lowest (eV)
1: C1-O2-C3-O4 -46°; O2-C3-O4-H13 -171°; O2-C3-C6-C7 -171°; C3-C6-C7-F8 -170° | 0.000
2: C1-O2-C3-O4 179°; O2-C3-O4-H13 43°; O2-C3-C6-C7 60°; C3-C6-C7-F8 169° | 0.069
3: C1-O2-C3-O4 -50°; O2-C3-O4-H13 -82°; O2-C3-C6-C7 56°; C3-C6-C7-F8 177° | 0.088
4: C1-O2-C3-O4 -50°; O2-C3-O4-H13 91°; O2-C3-C6-C7 -44°; C3-C6-C7-F8 169° | 0.135
5: C1-O2-C3-O4 177°; O2-C3-O4-H13 48°; O2-C3-C6-C7 165°; C3-C6-C7-F8 80° | 0.164